**Tautomers, computed (isolated molecules, 298.15 K, from a machine-learned potential, ±0.4 kcal/mol)**

| tautomer A | tautomer B | ΔH (A to B) (kcal/mol) | ΔG (A to B) (kcal/mol) | B at equilibrium (%) |
| --- | --- | --- | --- | --- |
| N#Cc1cc(=S)[nH]o1 | N#Cc1cc(S)no1 | -11.5 | -11.7 | >99 |